Computed electron affinities of radicals (isolated molecules, 298.15 K, from a machine-learned potential, ±0.5 kcal/mol)

radical               anion                  electron affinity (kcal/mol)
FC(F)PC[S]            FC(F)PC[S-]            59.8
[NH]S(=O)(=O)c1cncs1  [NH-]S(=O)(=O)c1cncs1  85.7
COC(=O)C(C)(C)C[S]    COC(=O)C(C)(C)C[S-]    51.7
[NH]CC1CN(O)CCO1      [NH-]CC1CN(O)CCO1      22.9
NCC1CN([O])CCO1       NCC1CN([O-])CCO1       19.3
[C]#CCC(N)CC(C)=O     [C-]#CCC(N)CC(C)=O     76.2
C#CCC([NH])CC(C)=O    C#CCC([NH-])CC(C)=O    34.5
C#CCC(N)[CH]C(C)=O    C#CCC(N)[CH-]C(C)=O    48.2
C#CCC(N)CC([CH2])=O   C#CCC(N)CC([CH2-])=O   47.0